## Vibrations (computed, isolated molecules, harmonic)

### CS[C@H]1CSCC[C@]1(/N=C/c1ccccc1)C(F)F, C14H17F2NS2

Vibrational wavenumbers, cm⁻¹: 25, 39, 55, 73, 93, 100, 115, 126, 152, 168, 184, 216, 239, 262, 266, 298, 324, 334, 361, 374, 411, 438, 472, 491, 517, 567, 589, 626, 643, 677, 704, 710, 724, 739, 766, 768, 780, 854, 864, 879, 932, 949, 961, 979, 981, 991, 996, 1012, 1017, 1023, 1034, 1046, 1076, 1090, 1100, 1117, 1150, 1159, 1174, 1190, 1211, 1231, 1253, 1256, 1262, 1307, 1315, 1331, 1350, 1354, 1363, 1370, 1385, 1409, 1423, 1470, 1472, 1482, 1486, 1489, 1494, 1531, 1629, 1651, 1703, 3038, 3043, 3045, 3074, 3083, 3084, 3098, 3108, 3133, 3134, 3140, 3150, 3173, 3185, 3195, 3204, 3210
Zero-point energy: 180.6 kcal/mol
Entropy at 298.15 K (vibrations below 60 cm^-1 counted as 60): 580.6 J/(mol K)
Rotational constants (GHz): 0.564, 0.191, 0.169

### CS[C@H]1CSCC[C@]1(/N=C\c1ccccc1)C(F)F, C14H17F2NS2

Vibrational wavenumbers, cm⁻¹: 32, 48, 53, 70, 79, 100, 110, 135, 153, 167, 190, 202, 223, 251, 264, 282, 331, 342, 344, 406, 408, 441, 456, 461, 517, 557, 595, 626, 678, 690, 702, 714, 734, 736, 755, 762, 790, 854, 859, 868, 913, 924, 950, 960, 977, 991, 997, 1013, 1017, 1020, 1050, 1051, 1073, 1101, 1110, 1124, 1144, 1172, 1175, 1192, 1203, 1216, 1222, 1257, 1269, 1298, 1317, 1338, 1352, 1358, 1359, 1384, 1387, 1407, 1428, 1461, 1475, 1480, 1480, 1490, 1491, 1529, 1625, 1648, 1710, 3040, 3055, 3062, 3062, 3068, 3080, 3116, 3120, 3125, 3134, 3144, 3157, 3169, 3186, 3197, 3208, 3226
Zero-point energy: 180.5 kcal/mol
Entropy at 298.15 K (vibrations below 60 cm^-1 counted as 60): 582.8 J/(mol K)
Rotational constants (GHz): 0.529, 0.220, 0.192

### CS[C@H]1CSCC[C@@]1(/N=C/c1ccccc1)C(F)F, C14H17F2NS2

Vibrational wavenumbers, cm⁻¹: 20, 41, 53, 66, 82, 100, 113, 136, 152, 173, 186, 204, 231, 253, 268, 279, 311, 324, 330, 396, 411, 437, 453, 469, 521, 549, 572, 612, 626, 688, 705, 713, 725, 748, 766, 769, 796, 850, 864, 878, 935, 950, 962, 979, 981, 989, 997, 1013, 1017, 1029, 1045, 1050, 1090, 1098, 1104, 1132, 1145, 1162, 1174, 1182, 1191, 1208, 1254, 1259, 1269, 1313, 1328, 1332, 1350, 1354, 1355, 1367, 1409, 1422, 1434, 1471, 1476, 1482, 1487, 1487, 1494, 1531, 1629, 1651, 1698, 3050, 3051, 3068, 3072, 3076, 3081, 3100, 3120, 3129, 3138, 3140, 3158, 3172, 3184, 3195, 3204, 3210
Zero-point energy: 180.6 kcal/mol
Entropy at 298.15 K (vibrations below 60 cm^-1 counted as 60): 584.7 J/(mol K)
Rotational constants (GHz): 0.560, 0.180, 0.169

### C=C[C@]1(C)CS[C@H](CCCc2ccnc(C)n2)[C@H]1C, C16H24N2S

Vibrational wavenumbers, cm⁻¹: 10, 26, 37, 43, 54, 68, 88, 114, 128, 188, 197, 207, 224, 244, 268, 283, 297, 300, 304, 334, 366, 392, 407, 432, 436, 444, 500, 527, 540, 572, 587, 633, 676, 696, 743, 748, 767, 782, 840, 856, 883, 892, 912, 929, 937, 939, 948, 968, 1001, 1004, 1011, 1020, 1028, 1042, 1066, 1070, 1081, 1090, 1108, 1127, 1131, 1137, 1165, 1177, 1191, 1217, 1234, 1246, 1265, 1276, 1290, 1304, 1314, 1328, 1335, 1365, 1370, 1373, 1388, 1396, 1403, 1414, 1415, 1444, 1454, 1471, 1476, 1487, 1488, 1489, 1495, 1499, 1502, 1505, 1508, 1521, 1605, 1626, 1688, 2996, 3021, 3031, 3037, 3042, 3046, 3052, 3055, 3070, 3078, 3102, 3108, 3111, 3114, 3117, 3118, 3123, 3123, 3127, 3156, 3163, 3175, 3206, 3242
Zero-point energy: 234.2 kcal/mol
Entropy at 298.15 K (vibrations below 60 cm^-1 counted as 60): 606.8 J/(mol K)
Rotational constants (GHz): 0.498, 0.269, 0.226